# Calculated isomers of C15H23N5O (gas phase, 298.15 K, ±0.3 kcal/mol)

isomer	ΔH relative to the lowest isomer listed (kcal/mol)
CC(C)[C@H]1C[C@H]2CC[C@@H](NC(=O)c3cnnc(N)c3)[C@@H]2N1	14.2
CC(C)[C@H]1C[C@@H]2CC[C@H](NC(=O)c3cnnc(N)c3)[C@H]2N1	13.0
CC(C)[C@H]1C[C@@H]2CC[C@H](NC(=O)c3cnnc(N)c3)[C@@H]2N1	0.1
CC(C)[C@H]1C[C@H]2CC[C@@H](NC(=O)c3cnnc(N)c3)[C@H]2N1	0.0